# Proton affinities of CCC(C)(C)CS(C)(=O)=O (computed, gas phase, 298.15 K, ±2 kJ/mol)

ion formed: atom; proton affinity (kJ/mol)
CCC(C)(C)CS(C)(=O)=[OH+]: O; 829.1